Deprotonation enthalpies (computed, isolated molecules, 298.15 K, ±2 kJ/mol)

C=Cc1cc(C(N)=O)cc([N+](=O)[O-])c1

| ion formed | atom | deprotonation enthalpy (kJ/mol) |
| --- | --- | --- |
| C=Cc1cc(C([NH-])=O)cc([N+](=O)[O-])c1 | N | 1436.6 |

COOC(=O)COC(C)=O

| ion formed | atom | deprotonation enthalpy (kJ/mol) |
| --- | --- | --- |
| COOC(=O)[CH-]OC(C)=O | C | 1492.8 |
| [CH2-]C(=O)OCC(=O)OOC | C | 1513.8 |

C=CCC(=O)Cc1ccco1

| ion formed | atom | deprotonation enthalpy (kJ/mol) |
| --- | --- | --- |
| C=C[CH-]C(=O)Cc1ccco1 | C | 1454.4 |
| C=CCC(=O)[CH-]c1ccco1 | C | 1465.7 |

C=COC(C=C)C(=O)OC

| ion formed | atom | deprotonation enthalpy (kJ/mol) |
| --- | --- | --- |
| C=CO[C-](C=C)C(=O)OC | C | 1468.2 |

COC(=O)CNS(=O)(=O)c1cccc(N)c1

| ion formed | atom | deprotonation enthalpy (kJ/mol) |
| --- | --- | --- |
| COC(=O)C[N-]S(=O)(=O)c1cccc(N)c1 | N | 1429.3 |
| COC(=O)CNS(=O)(=O)c1cccc([NH-])c1 | N | 1467.9 |
| COC(=O)[CH-]NS(=O)(=O)c1cccc(N)c1 | C | 1482.9 |